## Conformers (computed, gas phase, atoms numbered as in the SMILES, hydrogens last, ±0.4 kJ/mol)

### C=C[C@@H](CC#N)O/C=C\CF

conformer,shape,ΔE (kJ/mol)
1,C1-C2-C3-C4 114°; C2-C3-C4-C5 -66°; C2-C3-O7-C8 66°; C3-O7-C8-C9 -171°; C8-C9-C10-F11 120°,0.00
2,C1-C2-C3-C4 118°; C2-C3-C4-C5 -178°; C2-C3-O7-C8 71°; C3-O7-C8-C9 173°; C8-C9-C10-F11 116°,1.12
3,C1-C2-C3-C4 105°; C2-C3-C4-C5 -69°; C2-C3-O7-C8 164°; C3-O7-C8-C9 153°; C8-C9-C10-F11 -122°,2.82
4,C1-C2-C3-C4 -122°; C2-C3-C4-C5 -64°; C2-C3-O7-C8 161°; C3-O7-C8-C9 162°; C8-C9-C10-F11 115°,3.05
5,C1-C2-C3-C4 -124°; C2-C3-C4-C5 -174°; C2-C3-O7-C8 141°; C3-O7-C8-C9 -180°; C8-C9-C10-F11 114°,4.15

### C=C[C@@H](CC#N)O/C=C/Cc1ccccc1

conformer,shape,ΔE (kJ/mol)
1,C1-C2-C3-C4 103°; C2-C3-C4-C5 -66°; C2-C3-O7-C8 76°; C3-O7-C8-C9 0°; C8-C9-C10-C11 119°,0.00
2,C1-C2-C3-C4 110°; C2-C3-C4-C5 -177°; C2-C3-O7-C8 76°; C3-O7-C8-C9 1°; C8-C9-C10-C11 119°,1.37
3,C1-C2-C3-C4 106°; C2-C3-C4-C5 56°; C2-C3-O7-C8 73°; C3-O7-C8-C9 3°; C8-C9-C10-C11 118°,1.64
4,C1-C2-C3-C4 108°; C2-C3-C4-C5 -71°; C2-C3-O7-C8 160°; C3-O7-C8-C9 -1°; C8-C9-C10-C11 117°,2.61
5,C1-C2-C3-C4 104°; C2-C3-C4-C5 57°; C2-C3-O7-C8 73°; C3-O7-C8-C9 1°; C8-C9-C10-C11 1°,3.79

### C=C[C@@H](CC#N)O/C=C\Cc1ccccc1

conformer,shape,ΔE (kJ/mol)
1,C1-C2-C3-C4 115°; C2-C3-C4-C5 -67°; C2-C3-O7-C8 63°; C3-O7-C8-C9 -142°; C8-C9-C10-C11 60°,0.00
2,C1-C2-C3-C4 118°; C2-C3-C4-C5 -179°; C2-C3-O7-C8 74°; C3-O7-C8-C9 172°; C8-C9-C10-C11 -105°,0.55
3,C1-C2-C3-C4 119°; C2-C3-C4-C5 -65°; C2-C3-O7-C8 77°; C3-O7-C8-C9 134°; C8-C9-C10-C11 -46°,0.91
4,C1-C2-C3-C4 118°; C2-C3-C4-C5 -65°; C2-C3-O7-C8 69°; C3-O7-C8-C9 -159°; C8-C9-C10-C11 113°,2.35
5,C1-C2-C3-C4 -121°; C2-C3-C4-C5 -63°; C2-C3-O7-C8 161°; C3-O7-C8-C9 154°; C8-C9-C10-C11 100°,2.40

### C=C[C@@H](CC#N)O/C=C\P(C)C

conformer,shape,ΔE (kJ/mol)
1,C1-C2-C3-C4 118°; C2-C3-C4-C5 -179°; C2-C3-O7-C8 70°; C3-O7-C8-C9 180°; C8-C9-P10-C11 -169°,0.00
2,C1-C2-C3-C4 -122°; C2-C3-C4-C5 -64°; C2-C3-O7-C8 159°; C3-O7-C8-C9 143°; C8-C9-P10-C11 172°,0.46
3,C1-C2-C3-C4 115°; C2-C3-C4-C5 -65°; C2-C3-O7-C8 70°; C3-O7-C8-C9 162°; C8-C9-P10-C11 69°,0.88
4,C1-C2-C3-C4 -121°; C2-C3-C4-C5 60°; C2-C3-O7-C8 161°; C3-O7-C8-C9 166°; C8-C9-P10-C11 -62°,3.80
5,C1-C2-C3-C4 112°; C2-C3-C4-C5 55°; C2-C3-O7-C8 160°; C3-O7-C8-C9 -5°; C8-C9-P10-C11 -114°,5.56